Calculated reaction enthalpies from bond strengths (gas phase, 298.15 K, bond dissociation enthalpies in kJ/mol, from a machine-learned potential, ±2 kJ/mol)

C#CC(=O)C[N+](=O)[O-] + C (methane) -> C#CC(C)=O (acetylacetylene) + C[N+](=O)[O-] (nitromethane): ΔH -12.5 kJ/mol
  broken: C-C in C#CC(=O)C[N+](=O)[O-] 325.4, C-H in C (methane) 438.0
  formed: C-C in C#CC(C)=O (acetylacetylene) 353.2, C-H in C[N+](=O)[O-] (nitromethane) 422.7

C#CCC(=O)CC(C)=O + BrBr (bromine) -> C#CBr (bromoacetylene) + CC(=O)CC(=O)CBr: ΔH 27.2 kJ/mol
  broken: C-C in C#CCC(=O)CC(C)=O 495.7, Br-Br in BrBr (bromine) 192.5
  formed: C-Br in C#CBr (bromoacetylene) 398.6, C-Br in CC(=O)CC(=O)CBr 262.4

C#CCC(=O)CC1CC1 + [H][H] (hydrogen) -> C#C (acetylene) + CC(=O)CC1CC1 ((2-oxopropyl)cyclopropane): ΔH -29.3 kJ/mol
  broken: C-C in C#CCC(=O)CC1CC1 495.6, H-H in [H][H] (hydrogen) 435.4
  formed: C-H in C#C (acetylene) 557.2, C-H in CC(=O)CC1CC1 ((2-oxopropyl)cyclopropane) 403.1

C#CCC(=O)CCN + Br (hydrogen bromide) -> C#CBr (bromoacetylene) + CC(=O)CCN: ΔH 57.3 kJ/mol
  broken: C-C in C#CCC(=O)CCN 494.7, Br-H in Br (hydrogen bromide) 364.7
  formed: C-Br in C#CBr (bromoacetylene) 398.6, C-H in CC(=O)CCN 403.5

C#CCC(=O)CSC + ClCl (chlorine) -> C#CCCl (chloromethylacetylene) + CSCC(=O)Cl: ΔH -95.3 kJ/mol
  broken: C-C in C#CCC(=O)CSC 302.8, Cl-Cl in ClCl (chlorine) 242.0
  formed: C-Cl in C#CCCl (chloromethylacetylene) 291.3, C-Cl in CSCC(=O)Cl 348.8

C#CCC(=O)OC(C)=O + Cl (hydrogen chloride) -> C#CCl (chloroacetylene) + CC(=O)OC(C)=O (acetic anhydride): ΔH 60.6 kJ/mol
  broken: C-C in C#CCC(=O)OC(C)=O 496.8, Cl-H in Cl (hydrogen chloride) 431.1
  formed: C-Cl in C#CCl (chloroacetylene) 458.6, C-H in CC(=O)OC(C)=O (acetic anhydride) 408.7